Calculated reaction energies (isolated molecules, 298.15 K, ±4 kJ/mol):

reaction	type	reaction enthalpy (kJ/mol)	ΔG (kJ/mol)	log10 K
CC(=O)Oc1nc(Cc2ccccc2)co1 + chlorine (ClCl) -> CC(=O)Oc1nc(Cc2ccccc2)c(Cl)o1 + hydrogen chloride (Cl)	chlorination of the aromatic ring	-108.1	-105.1	18.4